# Reaction thermochemistry (computed, gas phase, 298.15 K, machine-learned potential, ±3 kJ/mol)

reaction	type	reaction enthalpy (kJ/mol)
O=CC[SiH3] + methane (C) ⇌ formaldehyde (C=O) + CC[SiH3]	exchange of groups with methane	53
O=CC[SiH3] + hydrogen peroxide (OO) ⇌ O=C(O)C[SiH3] + water (O)	oxidation of the C(=O)-H group with hydrogen peroxide	-367
O=CC[SiH3] + water (O) ⇌ OC(O)C[SiH3]	hydration of the carbonyl group	-25
O=CC[SiH3] + chlorine (ClCl) ⇌ O=CC([SiH3])Cl + hydrogen chloride (Cl)	chlorination of a saturated carbon	-104
CSc1nc(C)no1 + hydrogen peroxide (OO) ⇌ Cc1noc(S(C)=O)n1 + water (O)	oxidation of the sulfur atom with hydrogen peroxide	-172
CSc1nc(C)no1 + chlorine (ClCl) ⇌ CSc1nc(CCl)no1 + hydrogen chloride (Cl)	chlorination of a saturated carbon	-102
CSc1nc(C)no1 + chlorine (ClCl) ⇌ Cc1noc(SCCl)n1 + hydrogen chloride (Cl)	chlorination of a saturated carbon	-106
CCC1CCC(OC)C1 + chlorine (ClCl) ⇌ CCC1CCC(Cl)(OC)C1 + hydrogen chloride (Cl)	chlorination of a saturated carbon	-149
CCC1CCC(OC)C1 + methane (C) ⇌ ethane (CC) + COC1CCC(C)C1	exchange of groups with methane	10
CCC1CCC(OC)C1 + chlorine (ClCl) ⇌ COC1CCC(C(C)Cl)C1 + hydrogen chloride (Cl)	chlorination of a saturated carbon	-137
C=CCC(C)(C)C(=O)O + methanol (CO) ⇌ C=CCC(C)(C)C(=O)OC + water (O)	esterification with methanol	-21
C=CCC(C)(C)C(=O)O + hydrogen chloride (Cl) ⇌ CC(Cl)CC(C)(C)C(=O)O	addition of hydrogen chloride to the C=C bond	-69
C=CCC(C)(C)C(=O)O ⇌ C=CCC(C)C + carbon dioxide (O=C=O)	loss of carbon dioxide	-24
C=CCC(C)(C)C(=O)O + chlorine (ClCl) ⇌ C=CCC(C)(CCl)C(=O)O + hydrogen chloride (Cl)	chlorination of a saturated carbon	-117
CSC1CC(=O)OC1=O + chlorine (ClCl) ⇌ O=C1CC(SCCl)C(=O)O1 + hydrogen chloride (Cl)	chlorination of a saturated carbon	-111
CSC1CC(=O)OC1=O + hydrogen peroxide (OO) ⇌ CS(=O)C1CC(=O)OC1=O + water (O)	oxidation of the sulfur atom with hydrogen peroxide	-213
CSC1CC(=O)OC1=O + chlorine (ClCl) ⇌ CSC1C(=O)OC(=O)C1Cl + hydrogen chloride (Cl)	chlorination of a saturated carbon	-97
ON=Cc1nccs1 + chlorine (ClCl) ⇌ ON=Cc1nc(Cl)cs1 + hydrogen chloride (Cl)	chlorination of the aromatic ring	-115
ON=Cc1nccs1 + methane (C) ⇌ C=NO + Cc1nccs1	exchange of groups with methane	29
ON=Cc1nccs1 + chlorine (ClCl) ⇌ ON=Cc1ncc(Cl)s1 + hydrogen chloride (Cl)	chlorination of the aromatic ring	-102
ON=Cc1nccs1 + nitric acid (O[N+](=O)[O-]) ⇌ O=[N+]([O-])c1csc(C=NO)n1 + water (O)	nitration of the aromatic ring with nitric acid	-108
N#CCC(O)(C#N)CF ⇌ N#CC=C(C#N)CF + water (O)	loss of water	37
N#CCC(O)(C#N)CF ⇌ N#CCC(C#N)=CF + water (O)	loss of water	35
N#CCC(O)(C#N)CF + chlorine (ClCl) ⇌ N#CCC(O)(C#N)C(F)Cl + hydrogen chloride (Cl)	chlorination of a saturated carbon	-120
N#CCC(O)(C#N)CF + chlorine (ClCl) ⇌ N#CC(Cl)C(O)(C#N)CF + hydrogen chloride (Cl)	chlorination of a saturated carbon	-91
ClC1CCCC1Cl ⇌ ClC1C=CCC1 + hydrogen chloride (Cl)	loss of hydrogen chloride	58
ClC1CCCC1Cl + chlorine (ClCl) ⇌ ClC1CCC(Cl)C1Cl + hydrogen chloride (Cl)	chlorination of a saturated carbon	-115
ClC1CCCC1Cl ⇌ ClC1=CCCC1 + hydrogen chloride (Cl)	loss of hydrogen chloride	61
ClC1CCCC1Cl + water (O) ⇌ OC1CCCC1Cl + hydrogen chloride (Cl)	exchange of chlorine for hydroxyl	20
NCc1ccc(Cl)s1 + chlorine (ClCl) ⇌ NCc1sc(Cl)cc1Cl + hydrogen chloride (Cl)	chlorination of the aromatic ring	-118
NCc1ccc(Cl)s1 + nitric acid (O[N+](=O)[O-]) ⇌ NCc1cc([N+](=O)[O-])c(Cl)s1 + water (O)	nitration of the aromatic ring with nitric acid	-109
NCc1ccc(Cl)s1 + methane (C) ⇌ methylamine (CN) + Cc1ccc(Cl)s1	exchange of groups with methane	17
NCc1ccc(Cl)s1 + nitric acid (O[N+](=O)[O-]) ⇌ NCc1sc(Cl)cc1[N+](=O)[O-] + water (O)	nitration of the aromatic ring with nitric acid	-121
C=CCC=NOC(C)=O + water (O) ⇌ CC(=O)ON=CCCCO	addition of water to the C=C bond	-43
C=CCC=NOC(C)=O + bromine (BrBr) ⇌ CC(=O)ON=CCC(Br)CBr	addition of bromine to the C=C bond	-122
C=CCC=NOC(C)=O + hydrogen bromide (Br) ⇌ CC(=O)ON=CCC(C)Br	addition of hydrogen bromide to the C=C bond	-82
C=CCC=NOC(C)=O + hydrogen bromide (Br) ⇌ CC(=O)ON=CCCCBr	addition of hydrogen bromide to the C=C bond	-74
Cc1cc(N)cc(S)c1 + nitric acid (O[N+](=O)[O-]) ⇌ Cc1cc(N)cc(S)c1[N+](=O)[O-] + water (O)	nitration of the aromatic ring with nitric acid	-117
Cc1cc(N)cc(S)c1 + nitric acid (O[N+](=O)[O-]) ⇌ Cc1cc(S)cc(N)c1[N+](=O)[O-] + water (O)	nitration of the aromatic ring with nitric acid	-125
Cc1cc(N)cc(S)c1 + chlorine (ClCl) ⇌ Cc1cc(N)c(Cl)c(S)c1 + hydrogen chloride (Cl)	chlorination of the aromatic ring	-126
Cc1cc(N)cc(S)c1 + chlorine (ClCl) ⇌ Nc1cc(S)cc(CCl)c1 + hydrogen chloride (Cl)	chlorination of a saturated carbon	-113
CS(=O)(=O)C(Cl)Cl + chlorine (ClCl) ⇌ O=S(=O)(CCl)C(Cl)Cl + hydrogen chloride (Cl)	chlorination of a saturated carbon	-88
CS(=O)(=O)C(Cl)Cl + water (O) ⇌ CS(=O)(=O)C(O)Cl + hydrogen chloride (Cl)	exchange of chlorine for hydroxyl	-15
CS(=O)(=O)C(Cl)Cl + chlorine (ClCl) ⇌ CS(=O)(=O)C(Cl)(Cl)Cl + hydrogen chloride (Cl)	chlorination of a saturated carbon	-88